Bond lengths and angles of C#CCSC(=O)Cc1ccc(C)cc1 (computed, gas phase, atoms numbered as in the SMILES, hydrogens last):

bond: length (Å)
- C1#C2: 1.204
- C2-C3: 1.454
- C3-S4: 1.815
- S4-C5: 1.770
- C5=O6: 1.207
- C5-C7: 1.516
- C7-C8: 1.508
- C8:C9: 1.392
- C9:C10: 1.391
- C10:C11: 1.393
- C11-C12: 1.502
- C11:C13: 1.395
- C13:C14: 1.389
- C14:C8: 1.394

angle: value (degrees)
- C1-C2-C3: 179.4
- C2-C3-S4: 109.3
- C3-S4-C5: 97.9
- S4-C5-O6: 123.1
- S4-C5-C7: 113.3
- O6-C5-C7: 123.6
- C5-C7-C8: 109.8
- C7-C8-C9: 120.8
- C7-C8-C14: 120.4
- C9-C8-C14: 118.7
- C8-C9-C10: 120.6
- C9-C10-C11: 121.0
- C10-C11-C12: 120.9
- C10-C11-C13: 118.1